## Conformers, calculated (gas phase, atoms numbered as in the SMILES, hydrogens last, ±0.004 eV)

### CSc1ncnnc1[P@@](CCSc1cn[nH]n1)[C@H](O)F

conformer: shape | energy above the lowest (eV)
- 1: C1-S2-C3-N4 6°; N7-C8-P9-C10 -103°; C8-P9-C10-C11 34°; P9-C10-C11-S12 -91°; C10-C11-S12-C13 133°; hydrogen bond O19-H···N7 1.86 Å | 0.000
- 2: C1-S2-C3-N4 -9°; N7-C8-P9-C10 7°; C8-P9-C10-C11 58°; P9-C10-C11-S12 164°; C10-C11-S12-C13 -73° | 0.068
- 3: C1-S2-C3-N4 1°; N7-C8-P9-C10 -54°; C8-P9-C10-C11 -74°; P9-C10-C11-S12 -176°; C10-C11-S12-C13 73° | 0.085
- 4: C1-S2-C3-N4 -8°; N7-C8-P9-C10 3°; C8-P9-C10-C11 64°; P9-C10-C11-S12 177°; C10-C11-S12-C13 68° | 0.104
- 5: C1-S2-C3-N4 -1°; N7-C8-P9-C10 -46°; C8-P9-C10-C11 -163°; P9-C10-C11-S12 69°; C10-C11-S12-C13 -86°; hydrogen bond O19-H···N7 1.94 Å | 0.149

### CSc1ncsc1CNc1nsc(N(C)C)c1Sc1cnoc1

- 1: C1-S2-C3-N4 51°; S6-C7-C8-N9 -111°; C7-C8-N9-C10 69°; C8-N9-C10-N11 24°; S12-C13-N14-C15 -2° | 0.000
- 2: C1-S2-C3-N4 6°; S6-C7-C8-N9 90°; C7-C8-N9-C10 -71°; C8-N9-C10-N11 -21°; S12-C13-N14-C15 0° | 0.032
- 3: C1-S2-C3-N4 60°; S6-C7-C8-N9 -58°; C7-C8-N9-C10 -69°; C8-N9-C10-N11 -28°; S12-C13-N14-C15 -1° | 0.041
- 4: C1-S2-C3-N4 -1°; S6-C7-C8-N9 -101°; C7-C8-N9-C10 -179°; C8-N9-C10-N11 -17°; S12-C13-N14-C15 -134° | 0.095
- 5: C1-S2-C3-N4 -7°; S6-C7-C8-N9 4°; C7-C8-N9-C10 74°; C8-N9-C10-N11 15°; S12-C13-N14-C15 -158° | 0.145

### CSc1ncsc1SCCl

- 1: C1-S2-C3-N4 -1°; S6-C7-S8-C9 100°; C7-S8-C9-Cl10 -70° | 0.000
- 2: C1-S2-C3-N4 -2°; S6-C7-S8-C9 79°; C7-S8-C9-Cl10 66° | 0.056
- 3: C1-S2-C3-N4 -3°; S6-C7-S8-C9 99°; C7-S8-C9-Cl10 178° | 0.089

### CSc1nn(B(O)O[C@@H](N)B(O)O)c(SP(C)C)c1CCOCO

- 1: C1-S2-C3-N4 -84°; N4-N5-B6-O7 -5°; N5-B6-O7-H28 0°; N5-B6-O8-C9 169°; B6-O8-C9-N10 151°; hydrogen bond O7-H···N4 2.12 Å | 0.000
- 2: C1-S2-C3-N4 -1°; N4-N5-B6-O7 -180°; N5-B6-O7-H28 1°; N5-B6-O8-C9 176°; B6-O8-C9-N10 70°; hydrogen bond O12-H···O8 2.15 Å | 0.084
- 3: C1-S2-C3-N4 2°; N4-N5-B6-O7 -159°; N5-B6-O7-H28 -4°; N5-B6-O8-C9 24°; B6-O8-C9-N10 43°; hydrogen bond O13-H···O8 2.12 Å | 0.153
- 4: C1-S2-C3-N4 118°; N4-N5-B6-O7 142°; N5-B6-O7-H28 177°; N5-B6-O8-C9 -10°; B6-O8-C9-N10 92°; hydrogen bond N10-H···N4 2.25 Å; hydrogen bond O13-H···O8 2.15 Å | 0.276
- 5: C1-S2-C3-N4 -1°; N4-N5-B6-O7 12°; N5-B6-O7-H28 -163°; N5-B6-O8-C9 -163°; B6-O8-C9-N10 -55°; hydrogen bond O7-H···N10 1.90 Å; hydrogen bond O13-H···O7 2.08 Å | 0.321